Calculated positions (Å) and forces (eV/Å, ±0.009), a distorted molecule. Atoms in the order of the SMILES, hydrogens last

# O=C[C@@H]1COC(=O)[C@@H]1C(F)(F)F

Energy above the relaxed shape: 3.371 eV

17
positions, forces
O 0.770 -0.284 2.609 -0.770 0.556 1.329
C -0.265 -0.160 1.980 1.566 0.810 1.561
C -0.166 -0.700 0.667 -6.004 -1.087 -5.047
C 1.047 -1.243 0.066 -8.098 -10.693 -3.902
O 0.957 -1.386 -1.420 -2.626 3.489 2.453
C -0.060 -0.399 -1.747 2.355 -1.980 -4.183
O -0.263 -0.248 -2.946 -0.424 0.294 3.264
C -0.661 0.278 -0.511 -3.078 -5.620 -1.147
C -0.200 1.553 -0.433 1.161 9.371 0.983
F -0.668 2.309 0.677 0.075 -1.721 -1.274
F 1.127 1.621 -0.260 -0.280 -0.136 -0.838
F -0.600 2.417 -1.504 1.168 -2.306 1.734
H -1.198 0.400 2.311 0.970 -0.776 -0.119
H -0.990 -1.544 0.535 1.295 1.528 0.588
H 1.060 -2.357 0.327 0.773 1.688 0.257
H 1.736 -0.778 0.360 10.800 6.461 3.539
H -1.765 0.275 -0.762 1.115 0.121 0.801